**Geometry (calculated, gas phase, Å, at the energy minimum)**

**C1C[C@@H]2CC[C@@H]3CSCN[C@@]23N1, C9H16N2S**

28
C1C[C@@H]2CC[C@@H]3CSCN[C@@]23N1 C9H16N2S
C 0.335 0.526 2.309
C -0.099 -0.585 -2.405
H -1.542 1.784 -0.393
H -0.500 -1.338 -3.083
H 1.768 1.887 1.394
C 1.586 0.816 1.441
S -0.578 1.024 -3.102
C -0.669 -0.086 1.328
H 1.620 -0.635 0.006
H 0.582 -2.390 -0.409
N 1.302 0.322 0.083
C -0.028 2.081 -1.710
H -1.753 -0.561 -1.077
N -0.530 1.710 -0.404
C -0.654 -1.636 1.243
C -0.433 -2.023 -0.243
C -0.672 -0.722 -1.009
H 0.552 -0.152 3.134
H -1.105 -2.815 -0.569
H 0.133 -2.049 1.874
H 1.057 2.061 -1.672
H -0.364 3.084 -1.963
H -1.594 -2.043 1.610
H -1.683 0.274 1.508
H 0.988 -0.673 -2.396
H 2.489 0.339 1.817
C -0.155 0.348 -0.050
H -0.052 1.450 2.735

Rotational constants (GHz): 1.474, 0.730, 0.583

**C1C[C@@H]2CC[C@H]3CSCN[C@]23N1, C9H16N2S**

28
C1C[C@@H]2CC[C@H]3CSCN[C@]23N1 C9H16N2S
H 0.777 -2.855 -1.731
C -1.424 0.784 1.784
S -1.242 -1.785 -2.341
H 0.108 2.262 2.424
H -0.607 2.599 0.836
H 0.828 -0.349 -1.774
C -0.265 1.814 1.505
H -1.493 0.532 2.841
H -2.378 1.197 1.468
C 2.049 0.898 0.118
C -0.219 0.015 -0.015
H 2.028 1.487 -0.803
C -1.991 -0.267 -1.568
H 0.950 0.163 1.663
C 2.143 -0.622 -0.216
C 0.714 0.862 0.850
H 2.331 -1.182 0.703
H 2.933 -0.860 -0.927
H -2.686 -0.602 -0.809
H -2.532 0.193 -2.392
H 2.876 1.247 0.733
N -1.167 -0.473 1.000
N -1.102 0.712 -0.964
H -0.272 -2.727 -0.306
C 0.749 -0.871 -0.815
H -0.680 -1.129 1.598
C 0.113 -2.194 -1.175
H -0.542 1.152 -1.685

Rotational constants (GHz): 1.332, 0.779, 0.593

**CP(C)c1ccc(F)c([C@@H](/C=N/[C@@H]2CCCSC2)c2nnc[nH]2)c1, C17H22FN4PS**

46
CP(C)c1ccc(F)c([C@@H](/C=N/[C@@H]2CCCSC2)c2nnc[nH]2)c1 C17H22FN4PS
C 1.574 2.045 2.403
C -0.432 0.633 -1.501
H -3.847 -1.199 1.827
N -0.656 -0.616 -1.525
H -0.570 1.706 4.381
H 3.339 3.261 2.348
H -1.315 -3.302 -5.163
H -0.212 -4.691 -3.417
H 1.595 -0.675 5.049
H -1.930 -1.008 0.017
C 2.472 2.923 1.797
H 0.273 -3.085 -1.280
H 2.939 4.065 0.015
C 0.372 -4.020 -4.051
H 0.267 3.169 4.932
C -0.496 -2.884 -4.573
H 0.100 -2.259 -5.240
H -1.369 2.449 -0.967
S 1.794 -3.417 -3.114
H 0.576 -0.492 3.613
H 0.280 1.720 5.939
H -1.711 -1.249 -3.863
N -3.658 0.913 1.874
H 0.785 -4.607 -4.869
C 0.459 1.618 1.677
C 0.224 2.049 0.376
C 2.262 3.377 0.498
C -2.059 1.034 0.416
C 1.146 2.929 -0.179
C -0.967 1.576 -0.448
C -3.365 -0.301 1.486
C 0.882 -2.433 -1.910
N -2.820 1.770 1.187
C -1.076 -2.034 -3.448
H 0.628 -0.741 -3.199
C -0.005 -1.387 -2.577
H 1.628 -1.951 -1.279
H 0.224 1.107 -2.237
N -2.357 -0.282 0.576
H -1.712 -2.651 -2.806
H -0.263 0.956 2.137
P 1.885 1.542 4.139
C 0.307 2.081 4.911
H 2.326 -0.746 3.445
F 0.931 3.367 -1.437
C 1.553 -0.263 4.040

Rotational constants (GHz): 0.270, 0.112, 0.104

**O=[N+]([O-])Cc1ccccc1/C=N/O, C8H8N2O3**

21
O=[N+]([O-])Cc1ccccc1/C=N/O C8H8N2O3
C 0.325 -0.673 -0.084
C -1.195 1.357 -0.297
C 0.986 1.268 -1.363
H -0.312 -2.498 0.831
H 0.763 2.259 -1.735
H -1.346 2.302 -0.813
C 0.038 0.618 -0.569
H -3.685 1.441 1.301
C -0.642 -1.466 0.732
H -1.655 -1.444 0.346
C 1.546 -1.257 -0.406
C 2.484 -0.598 -1.193
H 2.918 1.198 -2.288
O -1.719 -1.418 2.781
N -0.770 -0.980 2.153
O 0.081 -0.227 2.589
O -3.138 1.829 0.613
H 1.764 -2.248 -0.032
C 2.201 0.672 -1.674
N -2.070 0.940 0.535
H 3.425 -1.075 -1.426

Rotational constants (GHz): 1.173, 0.676, 0.472